## Electron affinities of radicals (computed, gas phase, 298.15 K, from a machine-learned potential, ±0.5 kcal/mol)

radical,anion,electron affinity (kcal/mol)
CC(C[O])c1ccncc1,CC(C[O-])c1ccncc1,53.7